Effects of one substituent (computed, isolated molecules, 298.15 K, machine-learned potential, ±0.5 kcal/mol)

Deprotonation enthalpy

substituent: molecule, product, deprotonation enthalpy (kcal/mol)
- nitro: CCCC(O)C[N+](=O)[O-], CCCC(O)[CH-][N+](=O)[O-], 347.3
- azidocarbonyl: CCCC(O)CC(=O)N=[N+]=[N-], CCCC(O)[CH-]C(=O)N=[N+]=[N-], 348.7
- formyl: CCCC(O)CC=O, CCCC(O)[CH-]C=O, 354.0
- acetyl: CCCC(O)CC(C)=O, CCCC(O)[CH-]C(C)=O, 356.9
- methylsulfonyl: CCCC(O)CS(C)(=O)=O, CCCC(O)[CH-]S(C)(=O)=O, 359.6
- carboxy: CCCC(O)CC(=O)O, CCCC(O)[CH-]C(=O)O, 361.0
- methoxycarbonyl: CCCC(O)CC(=O)OC, CCCC(O)[CH-]C(=O)OC, 363.8
- carbamoyl: CCCC(O)CC(N)=O, CCCC(O)[CH-]C(N)=O, 366.0

substituent: molecule, product, deprotonation enthalpy (kcal/mol)
- methylsulfonyl: CS(=O)(=O)COCS(C)(=O)=O, CS(=O)(=O)[CH-]OCS(C)(=O)=O, 354.0
- carboxy: CS(=O)(=O)COCC(=O)O, CS(=O)(=O)[CH-]OCC(=O)O, 355.1
- 4-cyanophenyl: CS(=O)(=O)COCc1ccc(C#N)cc1, CS(=O)(=O)[CH-]OCc1ccc(C#N)cc1, 361.1
- hydroxy: CS(=O)(=O)COCO, CS(=O)(=O)[CH-]OCO, 361.4
- ethynyl: C#CCOCS(C)(=O)=O, C#CCO[CH-]S(C)(=O)=O, 364.8
- methoxy: COCOCS(C)(=O)=O, COCO[CH-]S(C)(=O)=O, 366.3
- dimethylamino: CN(C)COCS(C)(=O)=O, CN(C)CO[CH-]S(C)(=O)=O, 366.7
- vinyl: C=CCOCS(C)(=O)=O, C=CCO[CH-]S(C)(=O)=O, 367.3

Proton affinity

substituent: molecule, product, proton affinity (kcal/mol)
- fluoro: NCC(N)CF, NCC([NH3+])CF, 225.1
- mercapto: NCC(N)CS, NCC([NH3+])CS, 228.4
- H: CC(N)CN, CC([NH3+])CN, 228.8
- methylsulfonyl: CS(=O)(=O)CC(N)CN, CS(=O)(=O)CC([NH3+])CN, 229.4
- ethynyl: C#CCC(N)CN, C#CCC([NH3+])CN, 229.4
- isopropyl: CC(C)CC(N)CN, CC(C)CC([NH3+])CN, 231.8
- amino: NCC(N)CN, NCC([NH3+])CN, 236.2
- aminomethyl: NCCC(N)CN, NCCC([NH3+])CN, 241.9